Calculated conformers (isolated molecules, atoms numbered as in the SMILES, hydrogens last, ±0.1 kcal/mol)

OB(O)/C=C\c1occc1Br

conformer	shape	relative energy (kcal/mol)
1	H12-O1-B2-O3 -178°; O1-B2-O3-H13 2°; O1-B2-C4-C5 -25°; C4-C5-C6-O7 140°	0.00
2	H12-O1-B2-O3 179°; O1-B2-O3-H13 -179°; O1-B2-C4-C5 92°; C4-C5-C6-O7 0°	0.03
3	H12-O1-B2-O3 2°; O1-B2-O3-H13 -3°; O1-B2-C4-C5 100°; C4-C5-C6-O7 -4°	2.86
4	H12-O1-B2-O3 -7°; O1-B2-O3-H13 2°; O1-B2-C4-C5 -36°; C4-C5-C6-O7 144°	3.68

FC(F)(F)O[C@@H]1CC[C@@H](C2CCC2)C1

conformer	shape	relative energy (kcal/mol)
1	F1-C2-O5-C6 -57°; C2-O5-C6-C7 -150°; C8-C9-C10-C11 51°	0.00
2	F1-C2-O5-C6 56°; C2-O5-C6-C7 -94°; C8-C9-C10-C11 -64°	0.12
3	F1-C2-O5-C6 179°; C2-O5-C6-C7 -160°; C8-C9-C10-C11 -67°	0.21
4	F1-C2-O5-C6 -177°; C2-O5-C6-C7 -149°; C8-C9-C10-C11 168°	0.33
5	F1-C2-O5-C6 172°; C2-O5-C6-C7 -172°; C8-C9-C10-C11 178°	0.70

FC(F)(F)O[C@@H]1CC[C@H](C2CCC2)C1

conformer	shape	relative energy (kcal/mol)
1	F1-C2-O5-C6 57°; C2-O5-C6-C7 -99°; C8-C9-C10-C11 66°	0.00
2	F1-C2-O5-C6 178°; C2-O5-C6-C7 -99°; C8-C9-C10-C11 67°	0.08
3	F1-C2-O5-C6 64°; C2-O5-C6-C7 -156°; C8-C9-C10-C11 175°	0.14
4	F1-C2-O5-C6 -63°; C2-O5-C6-C7 -99°; C8-C9-C10-C11 -174°	0.54
5	F1-C2-O5-C6 57°; C2-O5-C6-C7 -92°; C8-C9-C10-C11 72°	0.64

C#CCC(=O)CC(=O)C(C)(C)C

conformer	shape	relative energy (kcal/mol)
1	C2-C3-C4-O5 -149°; C3-C4-C6-C7 59°; C4-C6-C7-O8 13°; C6-C7-C9-C10 74°	0.00
2	C2-C3-C4-O5 -147°; C3-C4-C6-C7 66°; C4-C6-C7-O8 -5°; C6-C7-C9-C10 40°	0.48
3	C2-C3-C4-O5 -143°; C3-C4-C6-C7 70°; C4-C6-C7-O8 -8°; C6-C7-C9-C10 42°	0.50
4	C2-C3-C4-O5 118°; C3-C4-C6-C7 -80°; C4-C6-C7-O8 66°; C6-C7-C9-C10 60°	0.52